Enthalpies of isomers (computed, gas phase, 298.15 K, from a machine-learned potential, ±1.9 kJ/mol)

C8H9ClO2S

| isomer | relative enthalpy (kJ/mol) |
| --- | --- |
| S=C(Cc1ccco1)OCCCl | 164.0 |
| O=C(CCCl)SCc1ccco1 | 102.2 |
| O=C(Cc1cccs1)OCCCl | 53.5 |
| O=C(O)[C@@H](CCl)Cc1cccs1 | 4.8 |
| O=C(O)CC[C@@H](Cl)c1cccs1 | 0.0 |

C6H9NO

| isomer | relative enthalpy (kJ/mol) |
| --- | --- |
| CC#C[C@@H](CC)N=O | 353.6 |
| C#CC[C@@H]1C[N@@]1CO | 284.8 |
| C#CC[C@@H]1N[C@H]1CO | 269.0 |
| CC#CCC(=N)OC | 164.6 |
| C=CC/C=N/CC=O | 139.6 |
| N#CC/C=C/CCO | 75.9 |
| C=C/C=N/C(=O)CC | 60.7 |
| CC(=O)N1C=CCC1 | 0.0 |